Computed positions (bohr), relaxed molecules. Atoms in the order of the SMILES, hydrogens last

O=C[C@@H](O)CC(=O)CC1CC1

| atom | x (bohr) | y (bohr) | z (bohr) |
| --- | --- | --- | --- |
| O1 | 4.467 | 4.510 | -0.571 |
| C2 | 5.672 | 2.620 | -0.996 |
| C3 | 4.739 | 0.485 | -2.673 |
| O4 | 5.789 | -1.839 | -1.903 |
| C5 | 1.870 | 0.458 | -2.789 |
| C6 | 0.702 | 0.021 | -0.216 |
| O7 | 1.930 | -0.871 | 1.509 |
| C8 | -2.031 | 0.764 | 0.094 |
| C9 | -3.217 | -0.231 | 2.467 |
| C10 | -6.036 | -0.523 | 2.583 |
| C11 | -4.365 | -2.822 | 2.438 |
| H12 | 7.568 | 2.319 | -0.185 |
| H13 | 5.497 | 0.856 | -4.559 |
| H14 | 5.002 | -2.219 | -0.300 |
| H15 | 1.162 | 2.231 | -3.565 |
| H16 | 1.243 | -1.061 | -4.036 |
| H17 | -2.070 | 2.833 | 0.035 |
| H18 | -3.077 | 0.135 | -1.575 |
| H19 | -2.275 | 0.317 | 4.193 |
| H20 | -6.970 | -0.131 | 4.351 |
| H21 | -7.107 | -0.024 | 0.919 |
| H22 | -4.322 | -3.850 | 0.674 |
| H23 | -4.172 | -3.976 | 4.107 |

Bonds of each atom but hydrogen, with their lengths:
O1: C2 2.281
C2: O1 2.281, C3 2.871, H12 2.084
C3: C2 2.871, O4 2.664, C5 2.871, H13 2.066
O4: C3 2.664, H14 1.826
C5: C3 2.871, C6 2.859, H15 2.061, H16 2.063
C6: C5 2.859, O7 2.298, C8 2.849
O7: C6 2.298
C8: C6 2.849, C9 2.833, H17 2.070, H18 2.068
C9: C8 2.833, C10 2.836, C11 2.834, H19 2.041
C10: C9 2.836, C11 2.846, H20 2.038, H21 2.041
C11: C9 2.834, C10 2.846, H22 2.042, H23 2.038

C=C(C)[C@@H]1C=CCC[C@H]1CN

| atom | x (bohr) | y (bohr) | z (bohr) |
| --- | --- | --- | --- |
| C1 | -4.900 | 2.254 | -0.293 |
| C2 | -3.162 | 0.572 | -1.015 |
| C3 | -3.886 | -1.885 | -2.233 |
| C4 | -0.376 | 1.087 | -0.660 |
| C5 | 0.942 | 1.343 | -3.178 |
| C6 | 3.280 | 0.512 | -3.622 |
| C7 | 4.888 | -0.732 | -1.646 |
| C8 | 3.774 | -0.409 | 0.992 |
| C9 | 0.938 | -0.924 | 0.966 |
| C10 | -0.189 | -1.087 | 3.613 |
| N11 | -0.021 | 1.333 | 4.946 |
| H12 | -6.896 | 1.908 | -0.566 |
| H13 | -4.362 | 4.029 | 0.573 |
| H14 | -2.824 | -2.173 | -3.977 |
| H15 | -5.895 | -1.934 | -2.665 |
| H16 | -3.454 | -3.479 | -0.997 |
| H17 | -0.208 | 2.900 | 0.325 |
| H18 | -0.105 | 2.275 | -4.674 |
| H19 | 4.083 | 0.750 | -5.492 |
| H20 | 6.797 | 0.050 | -1.721 |
| H21 | 5.082 | -2.742 | -2.096 |
| H22 | 4.095 | 1.511 | 1.671 |
| H23 | 4.710 | -1.683 | 2.318 |
| H24 | 0.644 | -2.765 | 0.064 |
| H25 | -2.133 | -1.789 | 3.480 |
| H26 | 0.890 | -2.475 | 4.690 |
| H27 | -0.276 | 1.063 | 6.820 |
| H28 | -1.436 | 2.487 | 4.380 |

Bonds of each atom but hydrogen, with their lengths:
C1: C2 2.524, H12 2.044, H13 2.047
C2: C1 2.524, C3 2.836, C4 2.855
C3: C2 2.836, H14 2.062, H15 2.056, H16 2.063
C4: C2 2.855, C5 2.854, C9 2.901, H17 2.070
C5: C4 2.854, C6 2.521, H18 2.050
C6: C5 2.521, C7 2.835, H19 2.049
C7: C6 2.835, C8 2.882, H20 2.064, H21 2.069
C8: C7 2.882, C9 2.882, H22 2.062, H23 2.063
C9: C4 2.901, C8 2.882, C10 2.882, H24 2.071
C10: C9 2.882, N11 2.768, H25 2.071, H26 2.062
N11: C10 2.768, H27 1.910, H28 1.912